# Reaction enthalpies from bond strengths (computed, gas phase, 298.15 K, bond dissociation enthalpies in kJ/mol, machine-learned potential, ±2 kJ/mol)

CCC(=O)OCC=O + hydrogen fluoride, F -> CCC(=O)F + O=CCO
Broken: C-O in CCC(=O)OCC=O 419.0, F-H in hydrogen fluoride, F 570.3
Formed: C-F in CCC(=O)F 510.1, O-H in O=CCO 454.2
ΔH = 989.3 - 964.3 = 25.0 kJ/mol